Calculated conformers of N#Cc1ccc([C@H]2CC[C@H](C(N)=O)CC2)cc1 (gas phase, atoms numbered as in the SMILES, hydrogens last, ±0.1 kcal/mol)

conformer  shape                                                                                                    ΔE (kcal/mol)
1          C5-C6-C7-C8 121°; C9-C10-C11-N12 122°; C10-C11-N12-H26 180°; C6 on C7 equatorial; C11 on C10 equatorial  0.00
2          C5-C6-C7-C8 117°; C9-C10-C11-N12 -62°; C10-C11-N12-H26 176°; C6 on C7 equatorial; C11 on C10 equatorial  1.66
3          C5-C6-C7-C8 120°; C9-C10-C11-N12 76°; C10-C11-N12-H26 9°                                                 5.75
4          C5-C6-C7-C8 89°; C9-C10-C11-N12 81°; C10-C11-N12-H26 2°                                                  6.50